Calculated bond dissociation enthalpy by substituent (isolated molecules, 298.15 K, machine-learned potential, ±0.6 kcal/mol):

| substituent | molecule | product | bond dissociation enthalpy (kcal/mol) |
| --- | --- | --- | --- |
| H | C=CC(OC(C)=O)Oc1ccccc1 | [CH]=CC(OC(C)=O)Oc1ccccc1 + [H] | 112.1 |
| tert-butyl | C=CC(OC(=O)CC(C)(C)C)Oc1ccccc1 | [CH]=CC(OC(=O)CC(C)(C)C)Oc1ccccc1 + [H] | 112.3 |
| nitro | C=CC(OC(=O)C[N+](=O)[O-])Oc1ccccc1 | [CH]=CC(OC(=O)C[N+](=O)[O-])Oc1ccccc1 + [H] | 112.0 |
| carbamoyl | C=CC(OC(=O)CC(N)=O)Oc1ccccc1 | [CH]=CC(OC(=O)CC(N)=O)Oc1ccccc1 + [H] | 112.1 |
| dimethylamino | C=CC(OC(=O)CN(C)C)Oc1ccccc1 | [CH]=CC(OC(=O)CN(C)C)Oc1ccccc1 + [H] | 112.3 |
| dihydroxyboryl | C=CC(OC(=O)CB(O)O)Oc1ccccc1 | [CH]=CC(OC(=O)CB(O)O)Oc1ccccc1 + [H] | 110.7 |
| aminomethyl | C=CC(OC(=O)CCN)Oc1ccccc1 | [CH]=CC(OC(=O)CCN)Oc1ccccc1 + [H] | 112.0 |